Heats of reaction, computed (gas phase, 298.15 K, from a machine-learned potential, ±3 kJ/mol):

{"reaction": "COCC=NCC(C)=O + [H][H] (hydrogen) → COCCNCC(C)=O", "type": "hydrogenation of the C=N bond", "delta_h_kj_per_mol": -105, "gibbs_energy_of_reaction_kj_per_mol": -63}
{"reaction": "COCC=NCC(C)=O + [H][H] (hydrogen) → COCC=NCC(C)O", "type": "hydrogenation of the C=O bond", "delta_h_kj_per_mol": -71, "gibbs_energy_of_reaction_kj_per_mol": -32}
{"reaction": "COCC=NCC(C)=O + ClCl (chlorine) → COCC=NCC(=O)CCl + Cl (hydrogen chloride)", "type": "chlorination of a saturated carbon", "delta_h_kj_per_mol": -103, "gibbs_energy_of_reaction_kj_per_mol": -100}
{"reaction": "COCC=NCC(C)=O + C (methane) → CC(C)=O (acetone) + CN=CCOC", "type": "exchange of groups with methane", "delta_h_kj_per_mol": 10, "gibbs_energy_of_reaction_kj_per_mol": -1}
{"reaction": "COCC=NCC(F)F + C (methane) → CC=NCC(F)F + COC (dimethyl ether)", "type": "exchange of groups with methane", "delta_h_kj_per_mol": 12, "gibbs_energy_of_reaction_kj_per_mol": 4}
{"reaction": "COCC=NCC(F)F + C (methane) → C=NCC(F)F + CCOC", "type": "exchange of groups with methane", "delta_h_kj_per_mol": 25, "gibbs_energy_of_reaction_kj_per_mol": 17}
{"reaction": "COCC=NCC(F)F + ClCl (chlorine) → FC(F)CN=CCOCCl + Cl (hydrogen chloride)", "type": "chlorination of a saturated carbon", "delta_h_kj_per_mol": -132, "gibbs_energy_of_reaction_kj_per_mol": -129}
{"reaction": "COCC=NCC(F)F + [H][H] (hydrogen) → COCCNCC(F)F", "type": "hydrogenation of the C=N bond", "delta_h_kj_per_mol": -95, "gibbs_energy_of_reaction_kj_per_mol": -58}